**Calculated geometry and vibrations (gas phase, Å, at the energy minimum)**

**NCC(=O)CC(=O)Cc1ccccc1, C11H13NO2**

27
NCC(=O)CC(=O)Cc1ccccc1 C11H13NO2
N 0.8854 -0.1023 2.5616
C 0.8549 -1.2067 1.6316
C 1.6997 -1.0451 0.3804
O 2.5245 -0.1667 0.2640
C 1.4490 -2.0521 -0.7261
C 0.2573 -1.6620 -1.5913
O -0.6124 -2.4613 -1.8513
C 0.1942 -0.2301 -2.0837
C -0.5550 0.6215 -1.0783
C 0.0412 1.7459 -0.5113
C -0.6532 2.5246 0.4102
C -1.9466 2.1776 0.7833
C -2.5464 1.0527 0.2240
C -1.8563 0.2809 -0.7028
H 0.4178 0.6933 2.1445
H 1.8452 0.1869 2.7043
H -0.1751 -1.4091 1.3284
H 1.2044 -2.1214 2.1225
H 1.2492 -3.0438 -0.3239
H 2.3343 -2.0757 -1.3629
H 1.1980 0.1692 -2.2224
H -0.3304 -0.2356 -3.0382
H 1.0574 2.0027 -0.7788
H -0.1796 3.3964 0.8398
H -2.4836 2.7778 1.5038
H -3.5521 0.7773 0.5081
H -2.3218 -0.5951 -1.1355

Harmonic vibrations (cm^-1): 20, 42, 69, 78, 96, 108, 149, 213, 231, 258, 302, 360, 393, 412, 468, 485, 498, 567, 594, 627, 700, 713, 752, 792, 822, 836, 866, 906, 926, 937, 949, 987, 995, 1010, 1018, 1051, 1060, 1106, 1146, 1163, 1174, 1180, 1203, 1213, 1219, 1272, 1280, 1305, 1339, 1371, 1376, 1408, 1457, 1463, 1479, 1489, 1532, 1631, 1650, 1679, 1756, 1781, 3018, 3059, 3064, 3071, 3125, 3131, 3179, 3182, 3192, 3199, 3209, 3498, 3575
Zero-point energy: 139.3 kcal/mol
Entropy at 298.15 K (vibrations below 60 cm^-1 counted as 60): 486.9 J/(mol K)
Rotational constants (GHz): 0.895, 0.650, 0.491

**Nc1ccc(C(=O)CC(=O)OC(F)(F)F)cc1, C10H8F3NO3**

25
Nc1ccc(C(=O)CC(=O)OC(F)(F)F)cc1 C10H8F3NO3
N -3.1862 2.0715 1.8685
C -2.1672 1.2045 1.5220
C -1.1433 0.9131 2.4352
C -0.1541 0.0090 2.1088
C -0.1491 -0.6326 0.8646
C 0.9408 -1.5830 0.5672
O 1.7624 -1.9111 1.3974
C 1.0272 -2.1699 -0.8439
C 1.2625 -1.1275 -1.8983
O 0.6185 -0.9317 -2.8808
O 2.3870 -0.3948 -1.5615
C 2.7631 0.6287 -2.3918
F 3.0693 0.1955 -3.6030
F 1.8232 1.5532 -2.4940
F 3.8371 1.1757 -1.8549
C -1.1733 -0.3443 -0.0416
C -2.1712 0.5603 0.2815
H -3.6935 2.4826 1.1047
H -2.9760 2.7268 2.6005
H -1.1359 1.4030 3.4001
H 0.6387 -0.2176 2.8072
H 1.8699 -2.8582 -0.8408
H 0.1175 -2.7036 -1.1076
H -1.2067 -0.8200 -1.0118
H -2.9607 0.7702 -0.4277

Harmonic vibrations (cm^-1): 13, 30, 51, 64, 97, 112, 120, 174, 198, 272, 335, 346, 348, 380, 385, 418, 436, 471, 489, 505, 534, 564, 588, 617, 644, 647, 672, 734, 744, 810, 832, 844, 858, 862, 958, 972, 981, 996, 1026, 1059, 1087, 1146, 1154, 1189, 1211, 1265, 1270, 1292, 1306, 1324, 1329, 1343, 1369, 1466, 1473, 1560, 1624, 1652, 1672, 1736, 1852, 3087, 3152, 3178, 3181, 3202, 3210, 3585, 3695
Zero-point energy: 109.8 kcal/mol
Entropy at 298.15 K (vibrations below 60 cm^-1 counted as 60): 520.1 J/(mol K)
Rotational constants (GHz): 0.767, 0.267, 0.244

**Nc1ccc(C(=O)CC(=O)[SiH3])cc1, C9H11NO2Si**

24
Nc1ccc(C(=O)CC(=O)[SiH3])cc1 C9H11NO2Si
N -3.9075 0.9710 -2.2382
C -2.7303 0.6377 -1.5941
C -2.0591 1.5781 -0.8063
C -0.8519 1.2556 -0.2093
C -0.2833 -0.0087 -0.3794
C 0.9902 -0.3997 0.2554
O 1.4521 -1.5224 0.1202
C 1.7326 0.6129 1.1022
C 3.0909 0.0946 1.5445
O 4.0624 0.8254 1.4811
Si 3.3213 -1.6954 2.2037
C -0.9582 -0.9457 -1.1698
C -2.1609 -0.6314 -1.7694
H -4.4931 0.2004 -2.5083
H -4.4232 1.7376 -1.8433
H -2.4868 2.5623 -0.6686
H -0.3564 2.0008 0.3969
H 1.8678 1.5569 0.5735
H 1.1366 0.8200 1.9978
H 4.2744 -1.5674 3.3246
H 2.0572 -2.2586 2.7099
H 3.9146 -2.5368 1.1558
H -0.5171 -1.9239 -1.2982
H -2.6722 -1.3634 -2.3809

Harmonic vibrations (cm^-1): 24, 38, 82, 90, 104, 155, 220, 270, 272, 300, 345, 374, 384, 416, 428, 465, 484, 529, 561, 613, 627, 646, 653, 688, 737, 812, 829, 846, 854, 918, 926, 949, 970, 979, 996, 1011, 1032, 1087, 1108, 1147, 1192, 1200, 1238, 1326, 1333, 1362, 1365, 1433, 1472, 1559, 1623, 1651, 1671, 1702, 1712, 2249, 2264, 2291, 3025, 3096, 3178, 3179, 3202, 3208, 3584, 3693
Zero-point energy: 112.6 kcal/mol
Entropy at 298.15 K (vibrations below 60 cm^-1 counted as 60): 478.5 J/(mol K)
Rotational constants (GHz): 2.194, 0.292, 0.266

**O=C(Br)CC(=O)C(=O)O, C4H3BrO4**

12
O=C(Br)CC(=O)C(=O)O C4H3BrO4
O 1.0701 1.3147 -1.2598
C -0.0811 1.0697 -1.3779
Br -1.2432 2.1498 -2.4969
C -0.8137 -0.0873 -0.7444
C 0.1022 -0.8010 0.2144
O 0.5694 -1.8976 0.0225
C 0.4367 -0.0560 1.5121
O -0.0730 0.9919 1.7894
O 1.3118 -0.6973 2.2772
H -1.1327 -0.7694 -1.5301
H -1.6877 0.3042 -0.2265
H 1.5411 -1.5216 1.8201

Harmonic vibrations (cm^-1): 30, 66, 69, 138, 203, 256, 369, 384, 419, 461, 543, 616, 668, 704, 778, 856, 937, 986, 1120, 1209, 1268, 1325, 1414, 1436, 1782, 1841, 1847, 3084, 3146, 3691
Zero-point energy: 45.2 kcal/mol
Entropy at 298.15 K (vibrations below 60 cm^-1 counted as 60): 409.8 J/(mol K)
Rotational constants (GHz): 2.917, 0.504, 0.475

**O=C(Br)CC(=O)c1ccc([N+](=O)[O-])cc1, C9H6BrNO4**

21
O=C(Br)CC(=O)c1ccc([N+](=O)[O-])cc1 C9H6BrNO4
O -2.1492 2.9589 0.1650
C -2.3932 1.9095 0.6529
Br -2.2700 1.6489 2.5825
C -2.8299 0.6581 -0.0644
C -1.9851 -0.5693 0.2603
O -2.5147 -1.5753 0.6721
C -0.5111 -0.5043 0.0338
C 0.2754 -1.5312 0.5620
C 1.6476 -1.5251 0.3803
C 2.2109 -0.4827 -0.3429
N 3.6688 -0.4704 -0.5458
O 4.3120 -1.3884 -0.0619
O 4.1399 0.4563 -1.1865
C 1.4596 0.5463 -0.8827
C 0.0845 0.5319 -0.6860
H -2.8083 0.8690 -1.1341
H -3.8478 0.4260 0.2420
H -0.2084 -2.3232 1.1140
H 2.2804 -2.3002 0.7816
H 1.9459 1.3323 -1.4375
H -0.5072 1.3329 -1.1046

Harmonic vibrations (cm^-1): 17, 30, 49, 64, 84, 102, 157, 233, 271, 291, 308, 360, 416, 433, 454, 480, 525, 552, 554, 633, 642, 680, 719, 760, 785, 856, 869, 885, 947, 993, 1010, 1030, 1033, 1066, 1124, 1132, 1190, 1201, 1286, 1307, 1327, 1349, 1386, 1437, 1454, 1532, 1591, 1649, 1654, 1752, 1843, 3067, 3138, 3208, 3215, 3239, 3240
Zero-point energy: 88.1 kcal/mol
Entropy at 298.15 K (vibrations below 60 cm^-1 counted as 60): 498.4 J/(mol K)
Rotational constants (GHz): 0.888, 0.218, 0.208

**O=C(Br)CC(=O)c1ccco1, C7H5BrO3**

16
O=C(Br)CC(=O)c1ccco1 C7H5BrO3
O 0.1334 2.4243 0.7722
C -0.2553 1.7592 1.6666
Br -1.4707 2.5025 3.0142
C 0.0806 0.3213 1.9587
C 0.9897 -0.2687 0.8936
O 2.1520 -0.5236 1.1272
C 0.3987 -0.5217 -0.4161
C 0.9269 -0.9991 -1.5778
C -0.1370 -1.0064 -2.5220
C -1.2289 -0.5336 -1.8636
O -0.9268 -0.2349 -0.5799
H 0.5896 0.2790 2.9202
H -0.8563 -0.2296 2.0373
H 1.9504 -1.2956 -1.7202
H -0.0999 -1.3152 -3.5508
H -2.2466 -0.3579 -2.1595

Harmonic vibrations (cm^-1): 26, 54, 63, 132, 181, 187, 214, 360, 369, 458, 511, 559, 607, 636, 660, 773, 818, 858, 899, 907, 925, 935, 976, 1029, 1074, 1117, 1181, 1205, 1263, 1312, 1334, 1424, 1436, 1513, 1621, 1746, 1857, 3077, 3136, 3266, 3278, 3292
Zero-point energy: 67.6 kcal/mol
Entropy at 298.15 K (vibrations below 60 cm^-1 counted as 60): 432.5 J/(mol K)
Rotational constants (GHz): 1.784, 0.392, 0.345